## Isomers (calculated, isolated molecules, 298.15 K, from a machine-learned potential, ±1.1 kJ/mol)

### C7H10N8O

| isomer | enthalpy above the lowest of these (kJ/mol) |
| --- | --- |
| C(=N/OCCCn1cncn1)/c1nnn[nH]1 | 0 |
| C(=N\OCCCn1cncn1)/c1nnn[nH]1 | 8 |

### C13H19NO2Si

| isomer | enthalpy above the lowest of these (kJ/mol) |
| --- | --- |
| COc1ccc(/C=N/C(=O)C[Si](C)(C)C)cc1 | 0 |
| COc1ccc(/C=N\C(=O)C[Si](C)(C)C)cc1 | 15 |

### C9H15NO

| isomer | enthalpy above the lowest of these (kJ/mol) |
| --- | --- |
| CC(=O)C[C@H]1C[N@]1C1CCC1 | 0 |
| CC(=O)C[C@H]1C[N@@]1C1CCC1 | 3 |

### C14H20N4O2

| isomer | enthalpy above the lowest of these (kJ/mol) |
| --- | --- |
| C[C@H]1C[C@H]2CCN[C@H]2[C@@](C)(OC(=O)c2ccnnn2)C1 | 0 |
| C[C@H]1C[C@H]2CCN[C@@H]2[C@](C)(OC(=O)c2ccnnn2)C1 | 0 |
| C[C@H]1C[C@H]2CCN[C@@H]2[C@@](C)(OC(=O)c2ccnnn2)C1 | 4 |
| C[C@H]1C[C@H]2CCN[C@H]2[C@](C)(OC(=O)c2ccnnn2)C1 | 5 |